**Bond lengths and angles, computed (isolated molecules, atoms numbered as in the SMILES, hydrogens last)**

**C=C[C@H]1CO[C@@H](N=[N+]=[N-])C1**

bond	length (Å)
C1=C2	1.332
C2-C3	1.492
C3-C4	1.526
C4-O5	1.426
O5-C6	1.405
C6-N7	1.481
N7=N8	1.238
N8=N9	1.132
C6-C10	1.532
C10-C3	1.542
C1-H11	1.080
C1-H12	1.082
C2-H13	1.086
C3-H14	1.091
C4-H15	1.095
C4-H16	1.086
C6-H17	1.089
C10-H18	1.088
C10-H19	1.087

angle	value (degrees)
C1-C2-C3	124.4
C2-C3-C4	113.7
C2-C3-C10	113.9
C4-C3-C10	101.4
C3-C4-O5	104.3
C4-O5-C6	106.6
O5-C6-N7	111.5
O5-C6-C10	107.0
N7-C6-C10	107.6
C6-N7-N8	112.5
N7-N8-N9	174.2
C6-C10-C3	104.3

**CC(=O)[C@H]1C[C@@H](Br)CO1**

bond	length (Å)
C1-C2	1.499
C2=O3	1.211
C2-C4	1.528
C4-C5	1.533
C5-C6	1.519
C6-Br7	1.954
C6-C8	1.514
C8-O9	1.419
O9-C4	1.427
C1-H10	1.085
C1-H11	1.088
C1-H12	1.090
C4-H13	1.094
C5-H14	1.091
C5-H15	1.085
C6-H16	1.084
C8-H17	1.096
C8-H18	1.086

angle	value (degrees)
C1-C2-O3	123.3
C1-C2-C4	118.0
O3-C2-C4	118.7
C2-C4-C5	112.9
C2-C4-O9	111.2
C5-C4-O9	106.9
C4-C5-C6	102.5
C5-C6-Br7	110.6
C5-C6-C8	101.6
Br7-C6-C8	110.2
C6-C8-O9	105.5
C8-O9-C4	109.5

**CC(=O)[C@H]1C[C@H](C(=O)O)CO1**

bond	length (Å)
C1-C2	1.503
C2=O3	1.211
C2-C4	1.528
C4-C5	1.538
C5-C6	1.527
C6-C7	1.509
C7=O8	1.202
C7-O9	1.350
C6-C10	1.529
C10-O11	1.418
O11-C4	1.428
C1-H12	1.085
C1-H13	1.089
C1-H14	1.090
C4-H15	1.092
C5-H16	1.087
C5-H17	1.085
C6-H18	1.089
O9-H19	0.965
C10-H20	1.086
C10-H21	1.096

angle	value (degrees)
C1-C2-O3	122.8
C1-C2-C4	116.8
O3-C2-C4	120.4
C2-C4-C5	113.0
C2-C4-O11	111.2
C5-C4-O11	107.2
C4-C5-C6	103.4
C5-C6-C7	111.9
C5-C6-C10	101.7
C7-C6-C10	110.1
C6-C7-O8	126.2
C6-C7-O9	111.2
O8-C7-O9	122.6
C6-C10-O11	103.8